Proton affinities (calculated, isolated molecules, 298.15 K, ±0.02 eV):

CN(c1cnnnc1)C1CNC2C1NCN2Cc1ncncn1:

| ion formed | atom | proton affinity (eV) |
| --- | --- | --- |
| CN(c1cn[nH+]nc1)C1CNC2C1NCN2Cc1ncncn1 | N | 10.298 |
| CN(c1cnn[nH+]c1)C1CNC2C1NCN2Cc1ncncn1 | N | 10.209 |
| CN(c1cnnnc1)C1C[NH2+]C2C1NCN2Cc1ncncn1 | N | 9.981 |
| CN(c1cnnnc1)C1CNC2C1NC[NH+]2Cc1ncncn1 | N | 9.806 |
| CN(c1cnnnc1)C1CNC2C1NCN2Cc1ncnc[nH+]1 | N | 9.726 |
| CN(c1cnnnc1)C1CNC2C1[NH2+]CN2Cc1ncncn1 | N | 9.702 |
| C[NH+](c1cnnnc1)C1CNC2C1NCN2Cc1ncncn1 | N | 9.632 |
| CN(c1cnnnc1)C1CNC2C1NCN2Cc1nc[nH+]cn1 | N | 9.448 |

Sc1ccc2ccc(S)nc2c1:

| ion formed | atom | proton affinity (eV) |
| --- | --- | --- |
| Sc1ccc2ccc(S)[nH+]c2c1 | N | 9.786 |
| Sc1ccc2ccc([SH2+])cc2n1 | S | 8.231 |
| Sc1ccc2ccc([SH2+])nc2c1 | S | 8.200 |

CS(=O)(=O)c1csc(C(F)(F)F)n1:

| ion formed | atom | proton affinity (eV) |
| --- | --- | --- |
| CS(=O)(=O)c1csc(C(F)(F)F)[nH+]1 | N | 8.628 |
| CS(=O)(=[OH+])c1csc(C(F)(F)F)n1 | O | 8.284 |

CSCC(C)(C)C:

| ion formed | atom | proton affinity (eV) |
| --- | --- | --- |
| C[SH+]CC(C)(C)C | S | 8.889 |